# Computed bond strengths (gas phase, 298.15 K, ±2 kJ/mol)

## CN(C)c1cnc(CO)nc1

| bond | radicals formed | bond dissociation enthalpy (kJ/mol) |
| --- | --- | --- |
| C-N | [CH3] + C[N]c1cnc(CO)nc1 | 297.1 |
| C-H | CN(C)c1cnc([CH]O)nc1 + [H] | 335.8 |
| C-O | [CH2]c1ncc(N(C)C)cn1 + [OH] | 352.8 |
| C-H | [CH2]N(C)c1cnc(CO)nc1 + [H] | 380.4 |
| C-N | C[N]C + OCc1nc[c]cn1 | 403.5 |
| C-C | CN(C)c1cn[c]nc1 + [CH2]O | 422.1 |
| C-H | CN(C)c1[c]nc(CO)nc1 + [H] | 435.5 |
| O-H | CN(C)c1cnc(C[O])nc1 + [H] | 454.9 |

## CN(C)c1cnc(Cc2ccccc2)nc1

| bond | radicals formed | bond dissociation enthalpy (kJ/mol) |
| --- | --- | --- |
| C-N | [CH3] + C[N]c1cnc(Cc2ccccc2)nc1 | 294.6 |
| C-H | CN(C)c1cnc([CH]c2ccccc2)nc1 + [H] | 340.7 |
| C-C | CN(C)c1cn[c]nc1 + [CH2]c1ccccc1 | 378.7 |
| C-H | [CH2]N(C)c1cnc(Cc2ccccc2)nc1 + [H] | 379.7 |
| C-C | [CH2]c1ncc(N(C)C)cn1 + [c]1ccccc1 | 383.3 |
| C-N | C[N]C + [c]1cnc(Cc2ccccc2)nc1 | 400.7 |
| C-H | CN(C)c1[c]nc(Cc2ccccc2)nc1 + [H] | 434.0 |
| C-H | CN(C)c1cnc(Cc2c[c]ccc2)nc1 + [H] | 469.9 |
| C-H | CN(C)c1cnc(Cc2cc[c]cc2)nc1 + [H] | 471.4 |
| C-H | CN(C)c1cnc(Cc2[c]cccc2)nc1 + [H] | 472.3 |

## CN(C)c1cnc(F)nc1

| bond | radicals formed | bond dissociation enthalpy (kJ/mol) |
| --- | --- | --- |
| C-N | [CH3] + C[N]c1cnc(F)nc1 | 297.1 |
| C-H | [CH2]N(C)c1cnc(F)nc1 + [H] | 380.9 |
| C-N | C[N]C + Fc1nc[c]cn1 | 404.5 |
| C-H | CN(C)c1[c]nc(F)nc1 + [H] | 442.0 |
| C-F | CN(C)c1cn[c]nc1 + [F] | 541.4 |

## CN(C)c1cnc(N(C)C)nc1

| bond | radicals formed | bond dissociation enthalpy (kJ/mol) |
| --- | --- | --- |
| C-N | [CH3] + C[N]c1cnc(N(C)C)nc1 | 275.6 |
| C-N | C[N]c1ncc(N(C)C)cn1 + [CH3] | 321.6 |
| C-H | [CH2]N(C)c1cnc(N(C)C)nc1 + [H] | 379.2 |
| C-H | [CH2]N(C)c1ncc(N(C)C)cn1 + [H] | 380.2 |
| C-N | C[N]C + CN(C)c1nc[c]cn1 | 395.8 |
| C-N | CN(C)c1cn[c]nc1 + C[N]C | 423.1 |
| C-H | CN(C)c1[c]nc(N(C)C)nc1 + [H] | 433.7 |

## CN(C)c1cnc(N)nc1

| bond | radicals formed | bond dissociation enthalpy (kJ/mol) |
| --- | --- | --- |
| C-N | [CH3] + C[N]c1cnc(N)nc1 | 279.6 |
| C-H | [CH2]N(C)c1cnc(N)nc1 + [H] | 379.5 |
| C-N | C[N]C + Nc1nc[c]cn1 | 395.9 |
| N-H | CN(C)c1cnc([NH])nc1 + [H] | 404.2 |
| C-H | CN(C)c1[c]nc(N)nc1 + [H] | 436.6 |
| C-N | CN(C)c1cn[c]nc1 + [NH2] | 458.4 |

## CN(C)c1cnc(O)nc1

| bond | radicals formed | bond dissociation enthalpy (kJ/mol) |
| --- | --- | --- |
| C-N | [CH3] + C[N]c1cnc(O)nc1 | 288.1 |
| O-H | CN(C)c1cnc([O])nc1 + [H] | 379.4 |
| C-H | [CH2]N(C)c1cnc(O)nc1 + [H] | 379.6 |
| C-N | C[N]C + Oc1nc[c]cn1 | 399.4 |
| C-H | CN(C)c1[c]nc(O)nc1 + [H] | 440.5 |
| C-O | CN(C)c1cn[c]nc1 + [OH] | 488.8 |

## CN(C)c1cnc(S(C)(=O)=O)nc1

| bond | radicals formed | bond dissociation enthalpy (kJ/mol) |
| --- | --- | --- |
| C-N | [CH3] + C[N]c1cnc(S(C)(=O)=O)nc1 | 305.3 |
| C-S | CN(C)c1cnc([S](=O)=O)nc1 + [CH3] | 307.9 |
| C-S | CN(C)c1cn[c]nc1 + C[S](=O)=O | 318.3 |
| C-H | [CH2]N(C)c1cnc(S(C)(=O)=O)nc1 + [H] | 381.2 |
| C-N | C[N]C + CS(=O)(=O)c1nc[c]cn1 | 411.0 |
| C-H | [CH2]S(=O)(=O)c1ncc(N(C)C)cn1 + [H] | 438.7 |
| C-H | CN(C)c1[c]nc(S(C)(=O)=O)nc1 + [H] | 439.3 |

## CN(C)c1ncc(-c2ccccc2)cn1

| bond | radicals formed | bond dissociation enthalpy (kJ/mol) |
| --- | --- | --- |
| C-N | [CH3] + C[N]c1ncc(-c2ccccc2)cn1 | 342.4 |
| C-H | [CH2]N(C)c1ncc(-c2ccccc2)cn1 + [H] | 380.8 |
| C-N | C[N]C + [c]1ncc(-c2ccccc2)cn1 | 431.8 |
| C-H | CN(C)c1n[c]c(-c2ccccc2)cn1 + [H] | 440.0 |
| C-H | CN(C)c1ncc(-c2[c]cccc2)cn1 + [H] | 470.5 |
| C-H | CN(C)c1ncc(-c2c[c]ccc2)cn1 + [H] | 471.4 |
| C-H | CN(C)c1ncc(-c2cc[c]cc2)cn1 + [H] | 473.0 |
| C-C | CN(C)c1nc[c]cn1 + [c]1ccccc1 | 505.8 |